A distorted molecule: calculated positions (Å), relaxed positions (Å), forces (eV/Å, ±0.009) and work on the way back, half of force times distance (eV); atoms in the order of the SMILES, hydrogens last

OB(O)NC(=S)NOc1ccccc1:

atom x y z x0 y0 z0 Fx Fy Fz work
O1 2.624 -0.743 -3.496 2.624 -0.743 -3.496 0.408 -1.338 -5.437 0.000
B2 2.512 -0.441 -2.302 2.502 -0.415 -2.198 -0.234 1.919 8.359 0.461
O3 3.507 -0.605 -1.300 3.507 -0.605 -1.300 -0.904 -0.006 -1.595 0.000
N4 1.300 0.172 -1.610 1.300 0.172 -1.610 0.383 -0.432 -1.355 0.000
C5 0.149 0.502 -2.221 0.149 0.502 -2.221 0.217 0.005 0.485 0.000
S6 -0.210 0.365 -3.840 -0.210 0.365 -3.840 0.061 -0.073 -0.196 0.000
N7 -0.853 0.942 -1.389 -0.853 0.942 -1.389 -0.114 0.028 -0.054 0.000
O8 -0.460 1.432 -0.140 -0.460 1.432 -0.140 0.004 -0.010 -0.017 0.000
C9 -0.896 0.637 0.918 -0.896 0.637 0.918 0.012 0.014 0.018 0.000
C10 -1.579 -0.556 0.758 -1.579 -0.556 0.758 -0.007 -0.007 -0.026 0.000
C11 -1.943 -1.269 1.899 -1.943 -1.269 1.899 0.004 0.032 0.013 0.000
C12 -1.625 -0.798 3.166 -1.625 -0.798 3.166 0.010 -0.011 0.003 0.000
C13 -0.933 0.403 3.299 -0.933 0.403 3.299 -0.008 0.014 -0.013 0.000
C14 -0.566 1.130 2.175 -0.566 1.130 2.175 -0.024 -0.045 -0.001 0.000
H15 1.815 -0.523 -3.990 1.815 -0.523 -3.990 -0.224 0.025 -0.326 0.000
H16 4.282 -0.988 -1.715 4.282 -0.988 -1.715 0.179 -0.036 0.158 0.000
H17 1.332 0.394 -0.626 1.332 0.394 -0.626 0.213 -0.092 -0.046 0.000
H18 -1.525 1.556 -1.827 -1.525 1.556 -1.827 0.012 0.004 0.028 0.000
H19 -1.823 -0.919 -0.228 -1.823 -0.919 -0.228 0.008 0.003 0.015 0.000
H20 -2.478 -2.200 1.786 -2.478 -2.200 1.786 -0.007 -0.023 -0.003 0.000
H21 -1.910 -1.362 4.042 -1.910 -1.362 4.042 -0.001 0.006 -0.002 0.000
H22 -0.680 0.779 4.280 -0.680 0.779 4.280 -0.001 -0.002 -0.004 0.000
H23 -0.032 2.065 2.257 -0.032 2.065 2.257 0.013 0.023 -0.002 0.000

Sum of the work: 0.461 eV. Energy above the relaxed shape: 0.431 eV